Geometry and vibrations (computed, gas phase, Å, at the energy minimum)

**C#C[C@@H]1C(=O)OC[C@@H]1C#C, C8H6O2**

Frequencies (harmonic, cm-1): 70, 104, 140, 148, 195, 263, 370, 417, 429, 490, 544, 655, 659, 666, 667, 673, 698, 718, 859, 888, 972, 1059, 1070, 1076, 1120, 1183, 1223, 1249, 1295, 1332, 1357, 1407, 1526, 1863, 2182, 2185, 3060, 3078, 3117, 3157, 3462, 3463
Zero-point energy: 3.167 eV
Entropy at 298.15 K (vibrations below 60 cm^-1 counted as 60): 393.9 J/(mol K)
Rotational constants (GHz): 2.158, 1.171, 0.884

16
C#C[C@@H]1C(=O)OC[C@@H]1C#C
C 1.2509 2.3352 0.1328
C 0.9913 1.2536 -0.3280
C 0.6366 -0.0496 -0.8792
C -0.4326 0.1355 -1.9655
O -0.2660 0.4275 -3.1080
O -1.6547 -0.0988 -1.4293
C -1.5399 -0.4161 -0.0361
C -0.1139 -0.9477 0.1227
C 0.3676 -0.9343 1.4935
C 0.7444 -0.9235 2.6373
H 1.4922 3.2877 0.5348
H 1.5100 -0.5302 -1.3124
H -2.3018 -1.1497 0.2049
H -1.6867 0.4879 0.5540
H -0.0814 -1.9678 -0.2645
H 1.0841 -0.9097 3.6431

**C#C[C@@H]1COC(=O)[C@H]1C#C, C8H6O2**

Frequencies (harmonic, cm-1): 65, 99, 146, 155, 194, 256, 387, 428, 454, 468, 532, 589, 642, 662, 664, 665, 667, 712, 886, 904, 1025, 1045, 1079, 1092, 1127, 1174, 1208, 1253, 1299, 1342, 1364, 1411, 1530, 1867, 2183, 2191, 3038, 3064, 3074, 3153, 3462, 3465
Zero-point energy: 3.163 eV
Entropy at 298.15 K (vibrations below 60 cm^-1 counted as 60): 395.7 J/(mol K)
Rotational constants (GHz): 1.815, 1.263, 0.785

16
C#C[C@@H]1COC(=O)[C@H]1C#C
C -2.5503 1.2977 -0.8445
C -1.4214 0.8930 -0.7322
C -0.0688 0.3739 -0.6088
C 0.2843 -0.6645 -1.6759
O 1.3600 -1.4263 -1.1159
C 1.3504 -1.3470 0.2383
O 2.1269 -1.9277 0.9282
C 0.1993 -0.4325 0.6710
C 0.4956 0.3567 1.8521
C 0.7421 1.0342 2.8157
H -3.5432 1.6626 -0.9359
H 0.6489 1.1945 -0.6520
H 0.6308 -0.2259 -2.6057
H -0.5606 -1.3250 -1.8712
H -0.6580 -1.0844 0.8645
H 0.9640 1.6207 3.6723